One bond to hydrogen stretched or pressed: computed positions (Å) and forces (meV/Å, ±9); atoms in the order of the SMILES, hydrogens last

molecule	bond	relaxed length (Å)	length (Å)	force on H, away from its neighbour (meV/Å)	energy above the relaxed shape (meV)
CC#CCOC(=O)/C=C\OC(C)=O	C12–H23	1.087	1.195	-2692	161
FC(F)[C@H]1O[C@@H]1Cl	C6–H10	1.078	1.404	-4746	1046
COc1ccc(C/C=C/SC)cc1	C11–H23	1.088	1.306	-3923	525
C#CC/C=C/Cc1ccc(Cl)cc1	C12–H23	1.080	1.188	-2802	166

## CC#CCOC(=O)/C=C\OC(C)=O

C1: at (-0.851, -2.936, -5.155); force (32, -6, -6)
C2: at (-0.498, -2.527, -3.800); force (-3, 2, 0)
C3: at (-0.209, -2.181, -2.683); force (8, -2, 24)
C4: at (0.158, -1.799, -1.327); force (6, -5, -35)
O5: at (-0.279, -0.448, -1.106); force (4, -4, 4)
C6: at (0.023, 0.024, 0.123); force (9, 6, 14)
O7: at (0.602, -0.625, 0.958); force (-7, -2, -10)
C8: at (-0.455, 1.410, 0.249); force (-22, 14, -39)
C9: at (-0.318, 2.173, 1.336); force (-3, 21, 20)
O10: at (0.289, 1.722, 2.466); force (-5, -19, 3)
C11: at (0.397, 2.610, 3.508); force (85, -44, -73)
C12: at (1.054, 1.940, 4.669); force (2087, -987, -700)
O13: at (0.004, 3.740, 3.455); force (6, -4, 36)
H14: at (-1.356, -2.125, -5.676); force (-9, 8, -5)
H15: at (0.039, -3.202, -5.722); force (-12, 3, 7)
H16: at (-1.517, -3.796, -5.138); force (-10, -8, -1)
H17: at (-0.312, -2.450, -0.592); force (0, -1, 4)
H18: at (1.236, -1.854, -1.180); force (-13, 1, 3)
H19: at (-0.953, 1.840, -0.606); force (17, -14, 24)
H20: at (-0.679, 3.190, 1.384); force (0, -5, -5)
H21: at (0.412, 1.136, 5.025); force (82, -49, -27)
H22: at (1.222, 2.664, 5.458); force (74, -21, -18)
H23: at (2.085, 1.447, 4.319); force (-2324, 1112, 779)

## FC(F)[C@H]1O[C@@H]1Cl

F1: at (1.353, 0.771, 1.540); force (7, -2, -7)
C2: at (0.896, -0.322, 0.882); force (-53, -2, 58)
F3: at (-0.045, -0.910, 1.654); force (85, -15, 13)
C4: at (0.305, 0.125, -0.424); force (-78, 73, 172)
O5: at (-0.408, -0.883, -1.149); force (-290, 138, 79)
C6: at (-1.136, 0.194, -0.623); force (-2754, -1099, 2974)
Cl7: at (-1.792, 1.328, -1.776); force (-18, -125, 151)
H8: at (1.720, -1.022, 0.756); force (4, -14, -5)
H9: at (0.943, 0.763, -1.024); force (4, 3, 12)
H10: at (-2.044, -0.113, 0.403); force (3093, 1042, -3446)

## COc1ccc(C/C=C/SC)cc1

C1: at (0.442, -3.886, 2.039); force (18, -9, -18)
O2: at (0.907, -3.354, 0.815); force (-24, 19, 1)
C3: at (0.213, -2.302, 0.301); force (7, -4, 8)
C4: at (0.696, -1.786, -0.904); force (21, -38, 25)
C5: at (0.057, -0.716, -1.503); force (-19, 31, -25)
C6: at (-1.077, -0.133, -0.929); force (-7, -4, 40)
C7: at (-1.733, 1.060, -1.565); force (-17, -15, -6)
C8: at (-1.095, 2.378, -1.214); force (14, 18, 15)
C9: at (-0.103, 2.532, -0.333); force (-51, -7, -41)
S10: at (0.502, 4.102, 0.151); force (149, -116, 71)
C11: at (2.243, 3.687, 0.365); force (158, -2574, 2222)
C12: at (-1.544, -0.659, 0.268); force (23, -10, -33)
C13: at (-0.913, -1.738, 0.890); force (15, 0, -26)
H14: at (-0.573, -4.274, 1.942); force (-6, -1, -3)
H15: at (1.117, -4.698, 2.287); force (-1, -3, 6)
H16: at (0.468, -3.135, 2.831); force (0, 6, 10)
H17: at (1.570, -2.241, -1.349); force (-9, 7, 5)
H18: at (0.443, -0.321, -2.434); force (1, -1, -3)
H19: at (-2.788, 1.093, -1.278); force (6, 4, -5)
H20: at (-1.723, 0.949, -2.652); force (3, 7, 1)
H21: at (-1.495, 3.255, -1.711); force (0, -3, -11)
H22: at (0.328, 1.677, 0.178); force (23, 21, 17)
H23: at (2.373, 2.695, 1.204); force (-309, 2977, -2538)
H24: at (2.733, 4.566, 0.777); force (12, -130, 134)
H25: at (2.701, 3.431, -0.587); force (10, -182, 131)
H26: at (-2.419, -0.224, 0.734); force (-10, 10, 11)
H27: at (-1.310, -2.120, 1.818); force (-6, -1, 12)

## C#CC/C=C/Cc1ccc(Cl)cc1

C1: at (3.957, -0.239, -2.897); force (48, 38, -79)
C2: at (3.357, -0.675, -1.948); force (-43, -34, 72)
C3: at (2.622, -1.197, -0.799); force (-20, 6, -15)
C4: at (1.320, -0.495, -0.515); force (19, -26, 13)
C5: at (0.829, 0.521, -1.221); force (-32, 19, -3)
C6: at (-0.473, 1.226, -0.944); force (31, 12, 7)
C7: at (-1.232, 0.692, 0.236); force (-40, -27, 28)
C8: at (-2.145, -0.350, 0.084); force (4, 0, 9)
C9: at (-2.827, -0.877, 1.176); force (41, 48, -22)
C10: at (-2.587, -0.351, 2.437); force (-2, 15, 142)
Cl11: at (-3.430, -0.997, 3.806); force (-8, -7, -11)
C12: at (-1.683, 0.686, 2.620); force (426, 971, 2359)
C13: at (-1.011, 1.199, 1.517); force (38, 57, 61)
H14: at (4.493, 0.139, -3.732); force (-5, -6, 11)
H15: at (3.260, -1.139, 0.085); force (10, 0, 10)
H16: at (2.429, -2.261, -0.958); force (0, 3, 4)
H17: at (0.770, -0.879, 0.337); force (2, 3, -4)
H18: at (1.394, 0.889, -2.070); force (9, 4, -8)
H19: at (-1.097, 1.167, -1.838); force (-8, -5, -5)
H20: at (-0.267, 2.289, -0.794); force (1, -4, 0)
H21: at (-2.328, -0.758, -0.901); force (-2, 0, -5)
H22: at (-3.537, -1.680, 1.054); force (-13, -18, 3)
H23: at (-1.496, 1.124, 3.708); force (-450, -1043, -2561)
H24: at (-0.304, 2.006, 1.654); force (-3, -6, -6)